Reaction thermochemistry (calculated, isolated molecules, 298.15 K, machine-learned potential, ±0.8 kcal/mol)

reaction,reaction enthalpy (kcal/mol),Gibbs energy of reaction (kcal/mol)
CCC(=O)Nc1cccc(C(F)(F)F)c1 + ClCl → CCC(=O)Nc1cccc(C(F)(F)F)c1Cl + Cl,-26.9,-25.9
CCC(=O)Nc1cccc(CC)c1 + O[N+](=O)[O-] → CCC(=O)Nc1cccc(CC)c1[N+](=O)[O-] + O,-28.2,-25.8
CCC(=O)Nc1cccc(CN)c1 + ClCl → CC(Cl)C(=O)Nc1cccc(CN)c1 + Cl,-30.1,-28.8
CCC(=O)Nc1cccc(Cc2ccccc2)c1 + ClCl → CCC(=O)Nc1cccc(Cc2cccc(Cl)c2)c1 + Cl,-29.7,-28.8
CCC(=O)Nc1cccc(N(C)C)c1 + ClCl → CCC(=O)Nc1cccc(N(C)C)c1Cl + Cl,-27.5,-26.1
CCC(=O)Nc1cccc(NC(C)=O)c1 + O[N+](=O)[O-] → CCC(=O)Nc1cc(NC(C)=O)ccc1[N+](=O)[O-] + O,-31.9,-30.1
CCC(=O)Nc1cccc(O)c1 + ClCl → O=C(CCCl)Nc1cccc(O)c1 + Cl,-28.2,-26.8
CCC(=O)Nc1cccc(OC(C)=O)c1 + O[N+](=O)[O-] → CCC(=O)Nc1ccc([N+](=O)[O-])c(OC(C)=O)c1 + O,-27.5,-25.3
CCC(=O)Nc1cccc(OC)c1 + ClCl → CCC(=O)Nc1cc(Cl)cc(OC)c1 + Cl,-28.6,-28.0
CCC(=O)Nc1cccc(S)c1 + O[N+](=O)[O-] → CCC(=O)Nc1cc(S)ccc1[N+](=O)[O-] + O,-31.3,-29.2
CCC(=O)Nc1cccc(SC)c1 + ClCl → CCC(=O)Nc1cccc(SCCl)c1 + Cl,-26.1,-25.3
CCC(=O)Nc1cccc([N+](=O)[O-])c1 + ClCl → CCC(=O)Nc1cc(Cl)cc([N+](=O)[O-])c1 + Cl,-27.8,-27.3